**Bonds broken and formed (computed, isolated molecules, 298.15 K, bond dissociation enthalpies in kJ/mol, machine-learned potential, ±1.9 kJ/mol)**

COC(=O)C=CBr + hydrogen sulfide (S) -> COC(=O)S + C=CBr: ΔH 22 kJ/mol
  broken: C-C in COC(=O)C=CBr 435, S-H in hydrogen sulfide (S) 380
  formed: C-S in COC(=O)S 332, C-H in C=CBr 461

O=C(O)N(F)CCO + hydrogen ([H][H]) -> ethanol (CCO) + O=C(O)NF: ΔH -39 kJ/mol
  broken: C-N in O=C(O)N(F)CCO 346, H-H in hydrogen ([H][H]) 435
  formed: C-H in ethanol (CCO) 426, N-H in O=C(O)NF 394